## Reaction energies, computed (isolated molecules, 298.15 K, ±5 kJ/mol)

reaction: type | reaction enthalpy (kJ/mol) | Gibbs energy of reaction (kJ/mol)
CSc1c(C(C)(C)C)nc(C)c(C(N)(F)F)c1C(C)=O + water, O → CSc1c(C(C)(C)C)nc(C)c(C(N)(F)F)c1C(C)(O)O: hydration of the carbonyl group | 40.5 | 94.3
CSc1c(C(C)(C)C)nc(C)c(C(N)(F)F)c1C(C)=O + methanol, CO → COC(C)(O)c1c(SC)c(C(C)(C)C)nc(C)c1C(N)(F)F: addition of methanol to the carbonyl group | 29.3 | 91.6
CSc1c(C(C)(C)C)nc(C)c(C(N)(F)F)c1C(C)=O + chlorine, ClCl → CC(=O)c1c(SCCl)c(C(C)(C)C)nc(C)c1C(N)(F)F + hydrogen chloride, Cl: chlorination of a saturated carbon | -108.8 | -105.7
CSc1c(C(C)(C)C)nc(C)c(C(N)(F)F)c1C(C)=O + methane, C → ethane, CC + CSc1c(C(C)C)nc(C)c(C(N)(F)F)c1C(C)=O: exchange of groups with methane | 3.0 | -7.4
CSc1c(C(C)=O)cc(OC(C)C(N)=O)c2c(C(N)=O)cccc12 + methanol, CO → COC(C)(O)c1cc(OC(C)C(N)=O)c2c(C(N)=O)cccc2c1SC: addition of methanol to the carbonyl group | -19.9 | 40.4
CSc1c(C(C)=O)cc(OC(C)C(N)=O)c2c(C(N)=O)cccc12 + water, O → CSc1c(C(C)=O)cc(OC(C)C(N)=O)c2c(C(=O)O)cccc12 + ammonia, N: hydrolysis of the C(=O)-N bond | 15.4 | 15.2
CSc1c(C(C)=O)cc(OC(C)C(N)=O)c2c(C(N)=O)cccc12 + hydroxylamine, NO → CSc1c(C(C)=NO)cc(OC(C)C(N)=O)c2c(C(N)=O)cccc12 + water, O: oxime formation | -41.7 | -36.0
CSc1c(C(C)=O)cc(OC(C)C(N)=O)c2c(C(N)=O)cccc12 + water, O → CSc1c(C(C)(O)O)cc(OC(C)C(N)=O)c2c(C(N)=O)cccc12: hydration of the carbonyl group | -6.0 | 47.4